## Calculated vibrations (gas phase, harmonic)

### NC(=O)N1C[C@H]2CCCCC[C@@H]2C[C@H]1SC1(S(N)(=O)=O)SCCS1, C14H25N3O3S4

Harmonic vibrations (cm^-1): 27, 32, 48, 59, 68, 90, 100, 118, 128, 132, 158, 164, 172, 187, 204, 224, 245, 254, 266, 282, 303, 306, 313, 326, 338, 360, 381, 393, 413, 425, 427, 437, 470, 484, 494, 508, 513, 535, 541, 553, 596, 598, 650, 696, 699, 707, 715, 779, 780, 786, 799, 825, 836, 840, 849, 862, 882, 889, 923, 938, 966, 976, 978, 1000, 1002, 1023, 1047, 1058, 1076, 1102, 1117, 1122, 1128, 1132, 1145, 1153, 1168, 1174, 1179, 1195, 1210, 1237, 1260, 1267, 1276, 1280, 1285, 1308, 1318, 1319, 1336, 1338, 1353, 1366, 1373, 1385, 1391, 1395, 1399, 1403, 1406, 1420, 1426, 1456, 1468, 1480, 1481, 1488, 1492, 1493, 1502, 1506, 1508, 1618, 1631, 1728, 2973, 3002, 3011, 3012, 3015, 3018, 3021, 3026, 3030, 3061, 3061, 3062, 3066, 3069, 3071, 3074, 3097, 3098, 3121, 3145, 3184, 3373, 3601, 3614, 3720
Zero-point energy: 1065 kJ/mol
Entropy at 298.15 K (vibrations below 60 cm^-1 counted as 60): 683.2 J/(mol K)
Rotational constants (GHz): 0.274, 0.140, 0.109

### NC(=O)N1C[C@H]2CCCN[C@H](Cl)C[C@H]21, C9H16ClN3O

Harmonic vibrations (cm^-1): 45, 74, 83, 126, 159, 182, 208, 240, 253, 289, 299, 376, 401, 404, 414, 462, 495, 501, 519, 536, 602, 676, 681, 719, 764, 779, 812, 835, 869, 912, 957, 971, 1000, 1013, 1038, 1073, 1087, 1107, 1128, 1145, 1161, 1173, 1185, 1210, 1220, 1254, 1258, 1278, 1291, 1302, 1320, 1333, 1338, 1364, 1388, 1403, 1410, 1413, 1437, 1445, 1471, 1485, 1504, 1508, 1524, 1529, 1634, 1760, 3028, 3040, 3048, 3049, 3052, 3056, 3073, 3075, 3086, 3094, 3097, 3123, 3131, 3590, 3590, 3714
Zero-point energy: 680 kJ/mol
Entropy at 298.15 K (vibrations below 60 cm^-1 counted as 60): 476.9 J/(mol K)
Rotational constants (GHz): 0.863, 0.467, 0.332

### NC(=O)N1C[C@H]2CCCN[C@H](Cl)C[C@@H]21, C9H16ClN3O

Harmonic vibrations (cm^-1): 42, 74, 80, 93, 153, 164, 203, 228, 252, 266, 304, 346, 354, 383, 428, 448, 472, 498, 518, 547, 591, 661, 671, 779, 786, 795, 824, 876, 898, 926, 947, 976, 1012, 1036, 1064, 1081, 1112, 1123, 1132, 1146, 1162, 1169, 1192, 1196, 1204, 1243, 1253, 1271, 1286, 1301, 1308, 1331, 1334, 1368, 1378, 1398, 1406, 1415, 1425, 1444, 1473, 1482, 1489, 1493, 1502, 1522, 1632, 1763, 3004, 3011, 3012, 3023, 3026, 3030, 3054, 3055, 3065, 3080, 3083, 3097, 3116, 3585, 3587, 3706
Zero-point energy: 677 kJ/mol
Entropy at 298.15 K (vibrations below 60 cm^-1 counted as 60): 484.2 J/(mol K)
Rotational constants (GHz): 0.820, 0.417, 0.301

### NC(=O)N1C[C@H]2O[C@H](COc3cccc4c3CCCCCC4)N[C@H]21, C18H25N3O3

Harmonic vibrations (cm^-1): 11, 16, 30, 52, 66, 84, 92, 107, 141, 146, 161, 192, 208, 216, 246, 255, 300, 313, 338, 362, 400, 408, 436, 450, 452, 475, 488, 504, 519, 540, 567, 596, 608, 645, 655, 667, 696, 738, 740, 763, 768, 776, 787, 804, 820, 843, 847, 851, 874, 882, 892, 903, 914, 926, 950, 976, 984, 1007, 1020, 1038, 1058, 1064, 1074, 1084, 1085, 1104, 1120, 1122, 1127, 1136, 1156, 1168, 1178, 1184, 1193, 1199, 1206, 1222, 1223, 1244, 1260, 1269, 1272, 1281, 1284, 1291, 1315, 1317, 1335, 1337, 1356, 1359, 1367, 1373, 1376, 1387, 1397, 1400, 1407, 1428, 1461, 1481, 1483, 1489, 1491, 1495, 1497, 1500, 1507, 1508, 1517, 1521, 1628, 1639, 1648, 1762, 3015, 3020, 3022, 3027, 3031, 3034, 3046, 3055, 3060, 3061, 3068, 3074, 3078, 3083, 3103, 3108, 3110, 3114, 3146, 3170, 3187, 3203, 3503, 3540, 3678
Zero-point energy: 1109 kJ/mol
Entropy at 298.15 K (vibrations below 60 cm^-1 counted as 60): 627.7 J/(mol K)
Rotational constants (GHz): 0.563, 0.114, 0.101